Calculated conformers (gas phase, atoms numbered as in the SMILES, hydrogens last, from a machine-learned potential, ±0.1 kcal/mol)

C#CC/C=C/C=C/C=C\Cc1ccccc1:

conformer	shape	energy above the lowest (kcal/mol)
1	C2-C3-C4-C5 0°; C4-C5-C6-C7 -180°; C6-C7-C8-C9 -179°; C8-C9-C10-C11 109°; C9-C10-C11-C12 124°	0.00
2	C2-C3-C4-C5 125°; C4-C5-C6-C7 -179°; C6-C7-C8-C9 180°; C8-C9-C10-C11 -110°; C9-C10-C11-C12 -123°	0.62
3	C2-C3-C4-C5 125°; C4-C5-C6-C7 -179°; C6-C7-C8-C9 -179°; C8-C9-C10-C11 112°; C9-C10-C11-C12 -56°	0.64

C#CC/C=C/C=C\C=C/Cc1ccccc1:

conformer	shape	energy above the lowest (kcal/mol)
1	C2-C3-C4-C5 0°; C4-C5-C6-C7 180°; C6-C7-C8-C9 -179°; C8-C9-C10-C11 -111°; C9-C10-C11-C12 57°	0.00
2	C2-C3-C4-C5 -124°; C4-C5-C6-C7 179°; C6-C7-C8-C9 179°; C8-C9-C10-C11 -110°; C9-C10-C11-C12 56°	0.74
3	C2-C3-C4-C5 124°; C4-C5-C6-C7 -180°; C6-C7-C8-C9 -179°; C8-C9-C10-C11 -113°; C9-C10-C11-C12 56°	0.75
4	C2-C3-C4-C5 123°; C4-C5-C6-C7 -180°; C6-C7-C8-C9 179°; C8-C9-C10-C11 68°; C9-C10-C11-C12 37°	2.02
5	C2-C3-C4-C5 122°; C4-C5-C6-C7 -180°; C6-C7-C8-C9 178°; C8-C9-C10-C11 -73°; C9-C10-C11-C12 -37°	2.04

C#CC/C=C/C=C\C=C\Cc1ccccc1:

conformer	shape	energy above the lowest (kcal/mol)
1	C2-C3-C4-C5 2°; C4-C5-C6-C7 -178°; C6-C7-C8-C9 178°; C8-C9-C10-C11 117°; C9-C10-C11-C12 125°	0.00
2	C2-C3-C4-C5 124°; C4-C5-C6-C7 179°; C6-C7-C8-C9 -179°; C8-C9-C10-C11 1°; C9-C10-C11-C12 -88°	0.30
3	C2-C3-C4-C5 125°; C4-C5-C6-C7 -180°; C6-C7-C8-C9 -178°; C8-C9-C10-C11 -118°; C9-C10-C11-C12 59°	0.79
4	C2-C3-C4-C5 -122°; C4-C5-C6-C7 -179°; C6-C7-C8-C9 179°; C8-C9-C10-C11 -121°; C9-C10-C11-C12 76°	0.92
5	C2-C3-C4-C5 -5°; C4-C5-C6-C7 -172°; C6-C7-C8-C9 39°; C8-C9-C10-C11 116°; C9-C10-C11-C12 108°	1.06

c1nnc(/N=N/[C@@]23CCNC[C@@H]2[C@@H]2CCCC[C@H]2N3)o1:

conformer	shape	energy above the lowest (kcal/mol)
1	N3-C4-N5-N6 -178°; N5-N6-C7-C8 112°; N6 on C7 equatorial; N19 on C7 axial; C13 on C12 equatorial; C12 on C13 equatorial; N19 on C18 equatorial	0.00
2	N3-C4-N5-N6 26°; N5-N6-C7-C8 111°; N6 on C7 equatorial; N19 on C7 axial; C13 on C12 equatorial; C12 on C13 equatorial; N19 on C18 equatorial	1.75
3	N3-C4-N5-N6 35°; N5-N6-C7-C8 -79°; N6 on C7 equatorial; N19 on C7 axial; C13 on C12 equatorial; C12 on C13 equatorial; N19 on C18 equatorial	3.53
4	N3-C4-N5-N6 -175°; N5-N6-C7-C8 115°	5.44